## Computed geometry (isolated molecules, Å, at the energy minimum)

21
C7H10ClNO2
H 0.1707 1.2209 1.8393
Cl -2.8321 0.1134 1.7724
H 0.5060 1.3659 -1.8706
H -0.7086 -1.2212 -0.9220
C 0.1470 -0.7728 0.9959
H 1.0576 -1.2540 0.6567
H -0.0530 -1.0511 2.0275
O -1.0081 1.1380 0.1559
O 1.5705 -0.3915 -1.5667
C -1.9099 0.1031 0.2146
C -1.6982 -2.4060 0.4697
N -2.1899 -3.4192 0.7301
H 1.3521 2.4227 0.1827
H 1.7161 -0.5664 -2.4975
H 2.2684 1.5436 -1.8414
C 1.4235 1.0168 -1.3930
H -2.6520 0.2227 -0.5662
H 2.3015 0.9931 0.5627
C 1.3818 1.3359 0.0853
C -1.0460 -1.1538 0.1131
C 0.2025 0.7597 0.8515
SMILES: N#C[C@@H]1C[C@@H](CCO)O[C@@H]1Cl

21
C7H10ClNO2
Cl -2.6565 2.0962 0.8610
H 1.4108 1.0281 0.0517
C 0.9542 -1.8521 -0.1106
C -0.2068 0.0518 1.1666
H 0.0171 -1.9576 1.8014
O 1.9984 -1.1002 -0.7194
N 0.1379 0.1467 -2.9064
H 1.2882 -2.8795 0.0506
C 0.5978 -1.2334 1.2273
C 0.4075 1.2443 0.4002
H -0.4510 0.3635 2.1831
H 0.0742 -1.8824 -0.7548
C -0.1756 0.7521 -1.9722
H 0.4191 2.1297 1.0299
O -1.4565 -0.2395 0.4971
C -0.5702 1.4823 -0.7651
C -1.8562 0.8630 -0.2070
H 1.5163 -1.0409 1.7855
H 1.8453 -1.0842 -1.6663
H -2.6017 0.5789 -0.9403
H -0.6923 2.5329 -1.0125
SMILES: N#C[C@@H]1C[C@H](CCO)O[C@H]1Cl

27
C8H11N3O4S
O 2.4643 -0.0240 1.0481
C 0.5271 0.3862 -1.0555
N -0.4572 3.5643 -0.1454
C 1.6926 1.8535 2.1770
H 0.1227 -0.6147 2.0939
H 2.1291 -0.9150 0.8597
H -0.6784 0.9133 1.7405
N -0.3140 -2.4316 -1.6674
H -3.2251 -0.1970 -1.6395
H -2.4726 -0.3713 0.5656
C 0.0367 0.1839 1.3594
O -2.3095 -0.4468 -1.5045
H 1.3025 -0.3041 -1.3780
C -1.8879 0.0628 -0.2474
C 1.1874 1.5294 -0.2685
O 1.1291 -2.3803 0.2962
H 0.2155 -3.2665 -1.8770
C 0.2999 2.6916 -0.1982
C -0.4219 -0.2922 -0.0426
H -1.9761 1.1517 -0.2179
N 1.9049 2.6349 3.0015
C 1.3886 0.8714 1.1228
S -0.2284 -2.0787 -0.0786
H -1.2659 -2.4362 -2.0084
O -1.3003 -2.6386 0.6793
H 2.1489 1.8283 -0.6801
H -0.0120 0.7257 -1.9353
SMILES: N#C[C@@H]1C[C@@](CO)(S(N)(=O)=O)C[C@]1(O)C#N

27
C8H11N3O4S
C 1.5818 0.5783 -0.7016
H -0.3836 -0.0355 1.9200
H 2.9131 1.5931 1.4961
O -2.6232 -1.4353 0.8698
O -2.6213 -0.6017 -1.4823
H 0.9463 -2.2840 -0.8076
H -2.8116 1.5980 -0.2780
C -0.3710 -0.7128 -0.1920
H -0.7112 -2.4848 -1.3814
N 2.8069 2.5644 -1.8793
H 0.3050 -0.3250 -2.2446
C -0.1024 -2.1958 -0.5197
C 0.5819 2.1672 0.9207
C 2.2593 1.6796 -1.3750
C 0.3119 -0.3008 1.1285
S -2.1508 -0.5288 -0.1365
O -0.2862 -3.0550 0.5733
H 0.9232 -1.1245 1.4936
O 2.3792 0.8026 1.6257
N -2.3873 0.9871 0.4022
C 1.2572 0.8580 0.7850
H -0.3760 1.0855 -1.4408
H 2.2550 -0.2814 -0.6933
C 0.2251 0.1891 -1.2894
N 0.0761 3.2014 1.0283
H -1.2050 -2.9771 0.8546
H -2.7925 1.0383 1.3237
SMILES: N#C[C@@H]1C[C@](CO)(S(N)(=O)=O)C[C@]1(O)C#N

43
C15H19BN2O6
H 0.3403 1.3829 1.2182
O -1.3103 -0.5834 1.6083
H -0.9645 -2.5970 1.8862
O -5.1593 -1.7521 0.9433
C -5.3686 -1.9877 2.3216
H -0.1248 0.0357 -0.5201
H 2.1432 -1.8455 0.0665
H 1.6779 3.3838 -3.4757
C 1.2202 0.7813 1.0063
O 0.5606 1.9276 -1.7768
H 2.5996 -0.2888 2.2873
H -4.7105 -1.3271 4.2471
H 1.1375 0.2205 3.1267
H 4.6963 -0.1980 -4.8293
C -0.5569 -1.6371 2.2087
C 4.0443 0.6217 -4.5572
C 1.5213 -0.1714 2.1862
C 3.2392 2.8493 -4.8795
O -3.3425 0.5766 1.3251
H -5.0672 -3.0183 2.5012
H 0.4557 -2.2756 -0.2232
N 3.2233 0.3981 -3.5319
B -2.6191 -0.4073 1.9505
H -2.8180 1.0422 0.6720
C 0.8959 -1.5162 1.7964
H -0.6477 -1.5776 3.2944
H -5.1329 -0.8029 0.7964
N 3.2218 2.4075 0.5654
H -4.8911 -0.0255 3.0612
H -6.4259 -1.8875 2.5887
C 2.3290 1.6965 0.7535
H 3.2513 3.7984 -5.3954
H 1.4241 -2.3362 2.2858
H 4.7903 1.9454 -6.0736
C -4.5651 -1.0576 3.2020
C 1.4712 1.1776 -2.0382
C 0.8985 -0.1427 -0.2104
C 4.0941 1.8234 -5.2569
C 2.4063 1.3947 -3.1846
O -3.1762 -1.1715 2.9239
C 2.3694 2.6311 -3.8212
O 1.7582 0.0799 -1.3305
C 1.1107 -1.5675 0.2816
SMILES: N#C[C@@H]1C[C@@H](COB(O)OCCO)C[C@@H]1OC(=O)c1ccccn1

43
C15H19BN2O6
H -2.0433 0.9888 -1.7884
H -2.2882 -2.6225 -5.2192
C -0.9571 0.8639 -1.8774
O -0.7632 -2.1416 -3.8940
O -0.0271 -0.8572 3.4669
C 0.5176 0.2022 3.2778
H 0.7594 0.9534 -0.6391
C -1.2026 -2.6874 -5.1357
H -1.8572 0.3386 2.4358
H -1.7607 -0.4349 0.1452
O -0.6440 -0.4356 -2.3427
H -1.0125 -4.5775 -6.1152
H -0.5761 1.6172 -2.5749
O -1.9685 -0.1753 -4.3559
H -2.2179 0.6862 -4.0232
H -0.1392 -0.7759 0.7142
B -1.1396 -0.8886 -3.5315
H 1.8377 -1.2208 5.0716
H -1.2503 -4.6764 -4.3625
O 0.6564 -4.2206 -5.0328
C -0.3177 1.0566 -0.5175
C -0.6502 2.4472 0.0700
C 3.5157 2.0677 4.1926
C 1.8063 0.5900 3.9360
H 0.8897 -3.7044 -4.2564
H 5.0772 1.5647 5.5771
H -0.7513 -2.1308 -5.9577
N 2.3649 1.7548 3.5978
C -1.6418 2.1753 1.2169
C -0.7475 -4.1240 -5.1617
H -1.6231 2.9459 1.9854
H -1.0624 3.1320 -0.6702
C -3.0094 2.0456 0.7109
C 3.5502 0.0466 5.4688
H 0.2399 2.9017 0.4977
O 0.0476 1.1565 2.4690
H 3.9548 3.0138 3.9051
C -0.8409 0.0271 0.5082
C 4.1449 1.2537 5.1295
N -4.0719 1.9259 0.2697
C -1.1600 0.8281 1.7608
C 2.3529 -0.2971 4.8578
H 4.0087 -0.6130 6.1910
SMILES: N#C[C@@H]1C[C@H](COB(O)OCCO)C[C@H]1OC(=O)c1ccccn1